Vibrations, computed (gas phase, harmonic):

**OC[C@H](O)Oc1ccnnn1, C5H7N3O3**

Vibrational wavenumbers, cm⁻¹: 61, 90, 124, 136, 213, 262, 325, 358, 375, 419, 516, 557, 594, 626, 651, 691, 797, 862, 876, 917, 1004, 1007, 1018, 1052, 1077, 1087, 1105, 1161, 1172, 1206, 1289, 1318, 1352, 1370, 1395, 1427, 1462, 1491, 1511, 1585, 1622, 3037, 3081, 3135, 3210, 3232, 3760, 3826
Zero-point energy: 356 kJ/mol
Entropy at 298.15 K (vibrations below 60 cm^-1 counted as 60): 407.6 J/(mol K)
Rotational constants (GHz): 3.585, 0.577, 0.517

**OC[C@H](O)c1ccc(C(F)(F)F)nc1, C8H8F3NO2**

Vibrational wavenumbers, cm⁻¹: 24, 42, 53, 107, 139, 170, 231, 242, 258, 280, 331, 403, 410, 436, 440, 464, 527, 539, 586, 610, 645, 690, 777, 795, 851, 877, 924, 956, 1005, 1045, 1061, 1095, 1109, 1129, 1149, 1205, 1207, 1225, 1233, 1250, 1272, 1300, 1330, 1367, 1368, 1418, 1440, 1457, 1512, 1534, 1627, 1652, 3009, 3021, 3075, 3158, 3215, 3231, 3803, 3866
Zero-point energy: 420 kJ/mol
Entropy at 298.15 K (vibrations below 60 cm^-1 counted as 60): 472.3 J/(mol K)
Rotational constants (GHz): 2.016, 0.287, 0.275

**OC[C@](OC(F)(F)F)(c1nsc(/C=N/O)n1)C(F)(F)F, C7H5F6N3O3S**

Vibrational wavenumbers, cm⁻¹: 27, 44, 53, 62, 70, 89, 106, 123, 149, 168, 180, 199, 227, 264, 300, 310, 315, 340, 351, 356, 397, 453, 456, 463, 518, 528, 542, 559, 592, 625, 628, 670, 702, 709, 733, 744, 775, 847, 874, 906, 943, 965, 1038, 1085, 1123, 1131, 1155, 1204, 1235, 1241, 1252, 1259, 1262, 1266, 1311, 1329, 1363, 1412, 1431, 1445, 1485, 1511, 1543, 1670, 3061, 3146, 3168, 3782, 3827
Zero-point energy: 383 kJ/mol
Entropy at 298.15 K (vibrations below 60 cm^-1 counted as 60): 586.3 J/(mol K)
Rotational constants (GHz): 0.443, 0.216, 0.189

**OC[C@H](OC(F)(F)F)[C@]1(Oc2cccnn2)CCSC1, C11H13F3N2O3S**

Vibrational wavenumbers, cm⁻¹: 26, 38, 44, 53, 66, 83, 98, 122, 161, 166, 193, 213, 244, 247, 278, 297, 333, 363, 384, 405, 438, 455, 499, 530, 541, 570, 623, 628, 634, 668, 675, 710, 719, 752, 761, 802, 830, 838, 876, 891, 919, 944, 945, 968, 990, 1006, 1010, 1029, 1050, 1060, 1067, 1092, 1116, 1130, 1155, 1176, 1181, 1196, 1220, 1242, 1245, 1257, 1269, 1291, 1312, 1323, 1339, 1363, 1368, 1402, 1414, 1428, 1429, 1472, 1482, 1492, 1502, 1504, 1599, 1636, 3047, 3065, 3074, 3104, 3124, 3128, 3130, 3137, 3169, 3198, 3210, 3223, 3831
Zero-point energy: 648 kJ/mol
Entropy at 298.15 K (vibrations below 60 cm^-1 counted as 60): 583.2 J/(mol K)
Rotational constants (GHz): 0.407, 0.241, 0.195